Electron affinities of radicals (computed, isolated molecules, 298.15 K, ±0.5 kcal/mol):

| radical | anion | electron affinity (kcal/mol) |
| --- | --- | --- |
| CSCCC[NH] | CSCCC[NH-] | 21.2 |
| CS(=O)CC(C[NH])C1CCC1 | CS(=O)CC(C[NH-])C1CCC1 | 31.6 |
| CSCC(C[NH])c1ccc(Cl)cc1 | CSCC(C[NH-])c1ccc(Cl)cc1 | 33.9 |
| CSC(C[NH])CS(C)(=O)=O | CSC(C[NH-])CS(C)(=O)=O | 39.4 |
| CSCC(C[NH])[N+](=O)[O-] | CSCC(C[NH-])[N+](=O)[O-] | 41.4 |
| [CH2]S(=O)CC(CN)C1CCC1 | [CH2-]S(=O)CC(CN)C1CCC1 | 42.6 |
| CS(=O)[CH]C(CN)C1CCC1 | CS(=O)[CH-]C(CN)C1CCC1 | 42.6 |
| CSC([CH]S(C)(=O)=O)CN | CSC([CH-]S(C)(=O)=O)CN | 54.2 |
| CSCC([O])CN | CSCC([O-])CN | 55.8 |